Bond lengths and angles (calculated, gas phase, atoms numbered as in the SMILES, hydrogens last)

CC(C)(CC=O)c1nc(C[C@H]2CC[C@H]3CCO[C@H]32)nc(Cl)c1O:

| bond | length (Å) |
| --- | --- |
| C1-C2 | 1.528 |
| C2-C3 | 1.532 |
| C2-C4 | 1.551 |
| C4-C5 | 1.506 |
| C5=O6 | 1.210 |
| C2-C7 | 1.522 |
| C7:N8 | 1.332 |
| N8:C9 | 1.336 |
| C9-C10 | 1.498 |
| C10-C11 | 1.526 |
| C11-C12 | 1.530 |
| C12-C13 | 1.528 |
| C13-C14 | 1.537 |
| C14-C15 | 1.537 |
| C15-C16 | 1.518 |
| C16-O17 | 1.418 |
| O17-C18 | 1.427 |
| C9:N19 | 1.335 |
| N19:C20 | 1.314 |
| C20-Cl21 | 1.737 |
| C20:C22 | 1.388 |
| C22-O23 | 1.354 |
| C22:C7 | 1.402 |
| C18-C11 | 1.528 |
| C18-C14 | 1.554 |
| C1-H24 | 1.091 |
| C1-H25 | 1.088 |
| C1-H26 | 1.088 |
| C3-H27 | 1.086 |
| C3-H28 | 1.090 |
| C3-H29 | 1.090 |
| C4-H30 | 1.092 |
| C4-H31 | 1.088 |
| C5-H32 | 1.104 |
| C10-H33 | 1.087 |
| C10-H34 | 1.091 |
| C11-H35 | 1.095 |
| C12-H36 | 1.093 |
| C12-H37 | 1.090 |
| C13-H38 | 1.090 |
| C13-H39 | 1.092 |
| C14-H40 | 1.089 |
| C15-H41 | 1.089 |
| C15-H42 | 1.091 |
| C16-H43 | 1.097 |
| C16-H44 | 1.087 |
| C18-H45 | 1.095 |
| O23-H46 | 0.965 |

| angle | value (degrees) |
| --- | --- |
| C1-C2-C3 | 108.5 |
| C1-C2-C4 | 109.4 |
| C1-C2-C7 | 110.6 |
| C3-C2-C4 | 109.1 |
| C3-C2-C7 | 110.6 |
| C4-C2-C7 | 108.7 |
| C2-C4-C5 | 111.4 |
| C4-C5-O6 | 123.1 |
| C2-C7-N8 | 117.7 |
| C2-C7-C22 | 122.4 |
| N8-C7-C22 | 119.8 |
| C7-N8-C9 | 119.3 |
| N8-C9-C10 | 117.3 |
| N8-C9-N19 | 124.7 |

CC(C)(CC=O)c1nc(C[C@H]2CC[C@H]3CCO[C@@H]32)nc(Cl)c1O:

| bond | length (Å) |
| --- | --- |
| C1-C2 | 1.533 |
| C2-C3 | 1.527 |
| C2-C4 | 1.543 |
| C4-C5 | 1.506 |
| C5=O6 | 1.211 |
| C2-C7 | 1.522 |
| C7:N8 | 1.332 |
| N8:C9 | 1.334 |
| C9-C10 | 1.499 |
| C10-C11 | 1.527 |
| C11-C12 | 1.560 |
| C12-C13 | 1.565 |
| C13-C14 | 1.519 |
| C14-C15 | 1.516 |
| C15-C16 | 1.552 |
| C16-O17 | 1.450 |
| O17-C18 | 1.413 |
| C9:N19 | 1.335 |
| N19:C20 | 1.315 |
| C20-Cl21 | 1.737 |
| C20:C22 | 1.389 |
| C22-O23 | 1.354 |
| C22:C7 | 1.404 |
| C18-C11 | 1.513 |
| C18-C14 | 1.505 |
| C1-H24 | 1.087 |
| C1-H25 | 1.090 |
| C1-H26 | 1.090 |
| C3-H27 | 1.089 |
| C3-H28 | 1.090 |
| C3-H29 | 1.088 |
| C4-H30 | 1.090 |
| C4-H31 | 1.093 |
| C5-H32 | 1.104 |
| C10-H33 | 1.091 |
| C10-H34 | 1.090 |
| C11-H35 | 1.092 |
| C12-H36 | 1.089 |
| C12-H37 | 1.090 |
| C13-H38 | 1.088 |
| C13-H39 | 1.091 |
| C14-H40 | 1.096 |
| C15-H41 | 1.091 |
| C15-H42 | 1.088 |
| C16-H43 | 1.090 |
| C16-H44 | 1.090 |
| C18-H45 | 1.103 |
| O23-H46 | 0.966 |

| angle | value (degrees) |
| --- | --- |
| C1-C2-C3 | 108.7 |
| C1-C2-C4 | 109.5 |
| C1-C2-C7 | 110.0 |
| C3-C2-C4 | 108.7 |
| C3-C2-C7 | 110.5 |
| C4-C2-C7 | 109.5 |
| C2-C4-C5 | 113.0 |
| C4-C5-O6 | 123.6 |
| C2-C7-N8 | 118.0 |
| C2-C7-C22 | 122.5 |
| N8-C7-C22 | 119.5 |
| C7-N8-C9 | 119.3 |
| N8-C9-C10 | 117.0 |
| N8-C9-N19 | 125.1 |